Bond dissociation enthalpies (computed, gas phase, 298.15 K, ±0.5 kcal/mol)

CCCOC(=O)C(O)Cc1ccccc1

bond: radicals formed, bond dissociation enthalpy (kcal/mol)
- C-C: CCCOC(=O)[CH]O + [CH2]c1ccccc1 (benzyl radical), 65.5
- C-H: CCCOC(=O)[C](O)Cc1ccccc1 + [H] (hydrogen atom), 84.0
- C-C: [CH2]C (ethyl radical) + [CH2]OC(=O)C(O)Cc1ccccc1, 90.6
- C-C: CCCO[C]=O + O[CH]Cc1ccccc1, 91.1
- C-C: [CH3] (methyl radical) + [CH2]COC(=O)C(O)Cc1ccccc1, 91.1
- C-H: CCCOC(=O)C(O)[CH]c1ccccc1 + [H] (hydrogen atom), 91.8
- C-O: CCCOC(=O)[CH]Cc1ccccc1 + [OH] (hydroxyl radical), 92.4
- C-O: [CH2]CC + [O]C(=O)C(O)Cc1ccccc1, 92.9
- C-H: C[CH]COC(=O)C(O)Cc1ccccc1 + [H] (hydrogen atom), 98.9
- C-H: CC[CH]OC(=O)C(O)Cc1ccccc1 + [H] (hydrogen atom), 99.0
- C-H: [CH2]CCOC(=O)C(O)Cc1ccccc1 + [H] (hydrogen atom), 102.2
- C-O: CCC[O] + O=[C]C(O)Cc1ccccc1, 102.9
- C-C: [CH2]C(O)C(=O)OCCC + [c]1ccccc1 (phenyl radical), 105.3
- O-H: CCCOC(=O)C([O])Cc1ccccc1 + [H] (hydrogen atom), 109.6
- C-H: CCCOC(=O)C(O)Cc1c[c]ccc1 + [H] (hydrogen atom), 112.8
- C-H: CCCOC(=O)C(O)Cc1[c]cccc1 + [H] (hydrogen atom), 112.9
- C-H: CCCOC(=O)C(O)Cc1cc[c]cc1 + [H] (hydrogen atom), 113.2

CC(C)(C)C1CCCS1

- C-C: C[C](C)C (tert-butyl radical) + [CH]1CCCS1, 77.9
- C-C: [CH3] (methyl radical) + C[C](C)C1CCCS1, 85.9
- C-H: CC(C)(C)[C]1CCCS1 + [H] (hydrogen atom), 90.5
- C-H: CC(C)(C)C1CC[CH]S1 + [H] (hydrogen atom), 91.4
- C-H: CC(C)(C)C1[CH]CCS1 + [H] (hydrogen atom), 97.4
- C-H: CC(C)(C)C1C[CH]CS1 + [H] (hydrogen atom), 98.7
- C-H: [CH2]C(C)(C)C1CCCS1 + [H] (hydrogen atom), 102.1

COCCC(O)Cc1ccccc1

- C-C: COCC[CH]O + [CH2]c1ccccc1 (benzyl radical), 73.0
- C-O: [CH3] (methyl radical) + [O]CCC(O)Cc1ccccc1, 83.2
- C-O: C[O] (methoxy radical) + [CH2]CC(O)Cc1ccccc1, 86.2
- C-C: [CH2]OC + [CH2]C(O)Cc1ccccc1, 88.0
- C-C: [CH2]COC + O[CH]Cc1ccccc1, 88.3
- C-H: COCCC(O)[CH]c1ccccc1 + [H] (hydrogen atom), 90.2
- C-H: COCC[C](O)Cc1ccccc1 + [H] (hydrogen atom), 93.2
- C-H: CO[CH]CC(O)Cc1ccccc1 + [H] (hydrogen atom), 94.6
- C-H: [CH2]OCCC(O)Cc1ccccc1 + [H] (hydrogen atom), 96.5
- C-O: COCC[CH]Cc1ccccc1 + [OH] (hydroxyl radical), 97.7
- C-H: COC[CH]C(O)Cc1ccccc1 + [H] (hydrogen atom), 101.1
- C-C: [CH2]C(O)CCOC + [c]1ccccc1 (phenyl radical), 103.4
- O-H: COCCC([O])Cc1ccccc1 + [H] (hydrogen atom), 106.3
- C-H: COCCC(O)Cc1[c]cccc1 + [H] (hydrogen atom), 111.3
- C-H: COCCC(O)Cc1c[c]ccc1 + [H] (hydrogen atom), 111.3
- C-H: COCCC(O)Cc1cc[c]cc1 + [H] (hydrogen atom), 111.8

[C-]#[N+]CCC#C

- C-C: [C-]#[N+][CH2] + C#C[CH2], 73.1
- C-H: [C-]#[N+]C[CH]C#C + [H] (hydrogen atom), 91.0
- C-H: [C-]#[N+][CH]CC#C + [H] (hydrogen atom), 94.4
- C-C: [C-]#[N+]C[CH2] + [C]#C, 125.7
- C-H: [C]#CCC[N+]#[C-] + [H] (hydrogen atom), 133.8